Calculated effects of one substituent (isolated molecules, 298.15 K, machine-learned potential, ±2 kJ/mol)

Bond dissociation enthalpy

substituent,molecule,product,bond dissociation enthalpy (kJ/mol)
fluoro,CC(F)CCS(C)(=O)=O,C[C](F)CCS(C)(=O)=O + [H],412
phenyl,CC(CCS(C)(=O)=O)c1ccccc1,C[C](CCS(C)(=O)=O)c1ccccc1 + [H],368
carbamoyl,CC(CCS(C)(=O)=O)C(N)=O,C[C](CCS(C)(=O)=O)C(N)=O + [H],396
benzyl,CC(CCS(C)(=O)=O)Cc1ccccc1,C[C](CCS(C)(=O)=O)Cc1ccccc1 + [H],403
hydroxymethyl,CC(CO)CCS(C)(=O)=O,C[C](CO)CCS(C)(=O)=O + [H],411

substituent,molecule,product,bond dissociation enthalpy (kJ/mol)
methyl,CCSCSC,CC[S] + [CH2]SC,281
bromo,CSCSCBr,[CH2]SC + [S]CBr,291
cyano,CSCSCC#N,[CH2]SC + N#CC[S],293
vinyl,C=CCSCSC,C=CC[S] + [CH2]SC,282
H,CSCSC,C[S] + [CH2]SC,278

Proton affinity

substituent,molecule,product,proton affinity (kJ/mol)
formyl,COC(=O)c1ccc(C=O)nn1,COC(=O)c1ccc(C=O)n[nH+]1,902
cyano,COC(=O)c1ccc(C#N)nn1,COC(=O)c1ccc(C#N)n[nH+]1,877
methyl,COC(=O)c1ccc(C)nn1,COC(=O)c1ccc(C)n[nH+]1,941
isopropyl,COC(=O)c1ccc(C(C)C)nn1,COC(=O)c1ccc(C(C)C)n[nH+]1,947
bromo,COC(=O)c1ccc(Br)nn1,COC(=O)c1ccc(Br)n[nH+]1,909